Calculated bond lengths and angles (isolated molecules, atoms numbered as in the SMILES, hydrogens last):

C=CC/C=C/CO[C@@H](C=C)[C@@H]1CO1

{"bond": "C1=C2", "length_angstrom": 1.332}
{"bond": "C2-C3", "length_angstrom": 1.496}
{"bond": "C3-C4", "length_angstrom": 1.504}
{"bond": "C4=C5", "length_angstrom": 1.333}
{"bond": "C5-C6", "length_angstrom": 1.496}
{"bond": "C6-O7", "length_angstrom": 1.429}
{"bond": "O7-C8", "length_angstrom": 1.418}
{"bond": "C8-C9", "length_angstrom": 1.496}
{"bond": "C9=C10", "length_angstrom": 1.331}
{"bond": "C8-C11", "length_angstrom": 1.509}
{"bond": "C11-C12", "length_angstrom": 1.459}
{"bond": "C12-O13", "length_angstrom": 1.430}
{"bond": "O13-C11", "length_angstrom": 1.434}

{"angle": "C1-C2-C3", "value_degrees": 124.3}
{"angle": "C2-C3-C4", "value_degrees": 114.4}
{"angle": "C3-C4-C5", "value_degrees": 125.5}
{"angle": "C4-C5-C6", "value_degrees": 122.8}
{"angle": "C5-C6-O7", "value_degrees": 112.2}
{"angle": "C6-O7-C8", "value_degrees": 114.1}
{"angle": "O7-C8-C9", "value_degrees": 106.6}
{"angle": "O7-C8-C11", "value_degrees": 111.3}
{"angle": "C9-C8-C11", "value_degrees": 110.3}
{"angle": "C8-C9-C10", "value_degrees": 123.5}
{"angle": "C8-C11-C12", "value_degrees": 120.4}
{"angle": "C8-C11-O13", "value_degrees": 116.8}
{"angle": "C12-C11-O13", "value_degrees": 59.3}
{"angle": "C11-C12-O13", "value_degrees": 59.5}

C=CC/C=C/CO[C@@H](C=C)[C@H]1CO1

{"bond": "C1=C2", "length_angstrom": 1.332}
{"bond": "C2-C3", "length_angstrom": 1.504}
{"bond": "C3-C4", "length_angstrom": 1.496}
{"bond": "C4=C5", "length_angstrom": 1.332}
{"bond": "C5-C6", "length_angstrom": 1.501}
{"bond": "C6-O7", "length_angstrom": 1.415}
{"bond": "O7-C8", "length_angstrom": 1.418}
{"bond": "C8-C9", "length_angstrom": 1.500}
{"bond": "C9=C10", "length_angstrom": 1.331}
{"bond": "C8-C11", "length_angstrom": 1.508}
{"bond": "C11-C12", "length_angstrom": 1.460}
{"bond": "C12-O13", "length_angstrom": 1.435}
{"bond": "O13-C11", "length_angstrom": 1.424}

{"angle": "C1-C2-C3", "value_degrees": 125.8}
{"angle": "C2-C3-C4", "value_degrees": 114.5}
{"angle": "C3-C4-C5", "value_degrees": 123.6}
{"angle": "C4-C5-C6", "value_degrees": 124.6}
{"angle": "C5-C6-O7", "value_degrees": 113.4}
{"angle": "C6-O7-C8", "value_degrees": 112.7}
{"angle": "O7-C8-C9", "value_degrees": 110.5}
{"angle": "O7-C8-C11", "value_degrees": 108.5}
{"angle": "C9-C8-C11", "value_degrees": 110.5}
{"angle": "C8-C9-C10", "value_degrees": 123.6}
{"angle": "C8-C11-C12", "value_degrees": 122.2}
{"angle": "C8-C11-O13", "value_degrees": 116.8}
{"angle": "C12-C11-O13", "value_degrees": 59.6}
{"angle": "C11-C12-O13", "value_degrees": 58.9}

C=CC/C=C\CO[C@@H](C=C)[C@@H]1CO1

{"bond": "C1=C2", "length_angstrom": 1.332}
{"bond": "C2-C3", "length_angstrom": 1.502}
{"bond": "C3-C4", "length_angstrom": 1.502}
{"bond": "C4=C5", "length_angstrom": 1.336}
{"bond": "C5-C6", "length_angstrom": 1.497}
{"bond": "C6-O7", "length_angstrom": 1.430}
{"bond": "O7-C8", "length_angstrom": 1.420}
{"bond": "C8-C9", "length_angstrom": 1.496}
{"bond": "C9=C10", "length_angstrom": 1.331}
{"bond": "C8-C11", "length_angstrom": 1.507}
{"bond": "C11-C12", "length_angstrom": 1.458}
{"bond": "C12-O13", "length_angstrom": 1.433}
{"bond": "O13-C11", "length_angstrom": 1.435}

{"angle": "C1-C2-C3", "value_degrees": 124.1}
{"angle": "C2-C3-C4", "value_degrees": 111.1}
{"angle": "C3-C4-C5", "value_degrees": 127.6}
{"angle": "C4-C5-C6", "value_degrees": 126.9}
{"angle": "C5-C6-O7", "value_degrees": 110.9}
{"angle": "C6-O7-C8", "value_degrees": 113.4}
{"angle": "O7-C8-C9", "value_degrees": 107.1}
{"angle": "O7-C8-C11", "value_degrees": 110.6}
{"angle": "C9-C8-C11", "value_degrees": 110.1}
{"angle": "C8-C9-C10", "value_degrees": 123.5}
{"angle": "C8-C11-C12", "value_degrees": 120.7}
{"angle": "C8-C11-O13", "value_degrees": 116.8}
{"angle": "C12-C11-O13", "value_degrees": 59.4}
{"angle": "C11-C12-O13", "value_degrees": 59.5}

C=CC/C=C\CO[C@@H](C=C)[C@H]1CO1

{"bond": "C1=C2", "length_angstrom": 1.333}
{"bond": "C2-C3", "length_angstrom": 1.503}
{"bond": "C3-C4", "length_angstrom": 1.503}
{"bond": "C4=C5", "length_angstrom": 1.337}
{"bond": "C5-C6", "length_angstrom": 1.497}
{"bond": "C6-O7", "length_angstrom": 1.433}
{"bond": "O7-C8", "length_angstrom": 1.408}
{"bond": "C8-C9", "length_angstrom": 1.501}
{"bond": "C9=C10", "length_angstrom": 1.330}
{"bond": "C8-C11", "length_angstrom": 1.515}
{"bond": "C11-C12", "length_angstrom": 1.457}
{"bond": "C12-O13", "length_angstrom": 1.440}
{"bond": "O13-C11", "length_angstrom": 1.428}

{"angle": "C1-C2-C3", "value_degrees": 123.8}
{"angle": "C2-C3-C4", "value_degrees": 111.0}
{"angle": "C3-C4-C5", "value_degrees": 126.9}
{"angle": "C4-C5-C6", "value_degrees": 125.8}
{"angle": "C5-C6-O7", "value_degrees": 111.8}
{"angle": "C6-O7-C8", "value_degrees": 114.7}
{"angle": "O7-C8-C9", "value_degrees": 109.7}
{"angle": "O7-C8-C11", "value_degrees": 112.2}
{"angle": "C9-C8-C11", "value_degrees": 108.8}
{"angle": "C8-C9-C10", "value_degrees": 124.5}
{"angle": "C8-C11-C12", "value_degrees": 121.8}
{"angle": "C8-C11-O13", "value_degrees": 117.1}
{"angle": "C12-C11-O13", "value_degrees": 59.9}
{"angle": "C11-C12-O13", "value_degrees": 59.1}

CC(C)(C)c1cccc(/C=C/c2cccs2)c1

{"bond": "C1-C2", "length_angstrom": 1.527}
{"bond": "C2-C3", "length_angstrom": 1.533}
{"bond": "C2-C4", "length_angstrom": 1.533}
{"bond": "C2-C5", "length_angstrom": 1.525}
{"bond": "C5:C6", "length_angstrom": 1.403}
{"bond": "C6:C7", "length_angstrom": 1.386}
{"bond": "C7:C8", "length_angstrom": 1.391}
{"bond": "C8:C9", "length_angstrom": 1.394}
{"bond": "C9-C10", "length_angstrom": 1.463}
{"bond": "C10=C11", "length_angstrom": 1.344}
{"bond": "C11-C12", "length_angstrom": 1.448}
{"bond": "C12:C13", "length_angstrom": 1.374}
{"bond": "C13:C14", "length_angstrom": 1.419}
{"bond": "C14:C15", "length_angstrom": 1.365}
{"bond": "C15:S16", "length_angstrom": 1.714}
{"bond": "C9:C17", "length_angstrom": 1.404}
{"bond": "C17:C5", "length_angstrom": 1.389}
{"bond": "S16:C12", "length_angstrom": 1.727}

{"angle": "C1-C2-C3", "value_degrees": 108.2}
{"angle": "C1-C2-C4", "value_degrees": 108.3}
{"angle": "C1-C2-C5", "value_degrees": 112.4}
{"angle": "C3-C2-C4", "value_degrees": 109.3}
{"angle": "C3-C2-C5", "value_degrees": 109.5}
{"angle": "C4-C2-C5", "value_degrees": 109.2}
{"angle": "C2-C5-C6", "value_degrees": 119.5}
{"angle": "C2-C5-C17", "value_degrees": 122.6}
{"angle": "C6-C5-C17", "value_degrees": 118.0}
{"angle": "C5-C6-C7", "value_degrees": 120.9}
{"angle": "C6-C7-C8", "value_degrees": 120.2}
{"angle": "C7-C8-C9", "value_degrees": 120.3}
{"angle": "C8-C9-C10", "value_degrees": 118.8}
{"angle": "C8-C9-C17", "value_degrees": 118.6}

Cc1oc(C(N)=O)cc1C(C)(C)C

{"bond": "C1-C2", "length_angstrom": 1.484}
{"bond": "C2:O3", "length_angstrom": 1.365}
{"bond": "O3:C4", "length_angstrom": 1.364}
{"bond": "C4-C5", "length_angstrom": 1.471}
{"bond": "C5-N6", "length_angstrom": 1.357}
{"bond": "C5=O7", "length_angstrom": 1.218}
{"bond": "C4:C8", "length_angstrom": 1.355}
{"bond": "C8:C9", "length_angstrom": 1.434}
{"bond": "C9-C10", "length_angstrom": 1.515}
{"bond": "C10-C11", "length_angstrom": 1.532}
{"bond": "C10-C12", "length_angstrom": 1.528}
{"bond": "C10-C13", "length_angstrom": 1.532}
{"bond": "C9:C2", "length_angstrom": 1.368}

{"angle": "C1-C2-O3", "value_degrees": 114.4}
{"angle": "C1-C2-C9", "value_degrees": 135.2}
{"angle": "O3-C2-C9", "value_degrees": 110.4}
{"angle": "C2-O3-C4", "value_degrees": 107.0}
{"angle": "O3-C4-C5", "value_degrees": 118.8}
{"angle": "O3-C4-C8", "value_degrees": 110.1}
{"angle": "C5-C4-C8", "value_degrees": 131.0}
{"angle": "C4-C5-N6", "value_degrees": 115.0}
{"angle": "C4-C5-O7", "value_degrees": 121.4}
{"angle": "N6-C5-O7", "value_degrees": 123.6}
{"angle": "C4-C8-C9", "value_degrees": 107.0}
{"angle": "C8-C9-C10", "value_degrees": 126.4}
{"angle": "C8-C9-C2", "value_degrees": 105.4}
{"angle": "C10-C9-C2", "value_degrees": 128.2}